Bond lengths and angles of C1=C[C@H]([C@H]2CO2)CO1 (computed, gas phase, atoms numbered as in the SMILES, hydrogens last)

bond: length (Å)
C1=C2: 1.332
C2-C3: 1.510
C3-C4: 1.505
C4-C5: 1.459
C5-O6: 1.432
C3-C7: 1.536
C7-O8: 1.445
O8-C1: 1.362
O6-C4: 1.430

angle: value (degrees)
C2-C1-O8: 115.1
C1-C2-C3: 108.1
C2-C3-C4: 111.3
C2-C3-C7: 100.3
C4-C3-C7: 112.5
C3-C4-C5: 121.5
C3-C4-O6: 115.9
C5-C4-O6: 59.4
C4-C5-O6: 59.3
C5-O6-C4: 61.3
C3-C7-O8: 106.5
C7-O8-C1: 105.8